Calculated positions (Å), relaxed molecules. Atoms in the order of the SMILES, hydrogens last

# O=C(Br)CC(=O)c1ccc(Cl)cc1

{"atoms": ["O", "C", "Br", "C", "C", "O", "C", "C", "C", "C", "Cl", "C", "C", "H", "H", "H", "H", "H", "H"],
 "positions": [[-3.167, -0.193, 1.086], [-2.227, 0.265, 1.641], [-1.483, -0.601, 3.225], [-1.478, 1.518, 1.273], [0.019, 1.293, 1.063], [0.817, 1.913, 1.73], [0.453, 0.322, 0.025], [1.798, -0.052, -0.004], [2.259, -0.946, -0.955], [1.363, -1.461, -1.889], [1.932, -2.572, -3.08], [0.023, -1.1, -1.881], [-0.43, -0.209, -0.916], [-1.939, 1.925, 0.373], [-1.573, 2.229, 2.091], [2.47, 0.37, 0.73], [3.295, -1.248, -0.983], [-0.651, -1.511, -2.616], [-1.476, 0.062, -0.915]]}

# C=CCO[C@H](Cl)C=C

{"atoms": ["C", "C", "C", "O", "C", "Cl", "C", "C", "H", "H", "H", "H", "H", "H", "H", "H", "H"],
 "positions": [[1.425, 1.143, -2.183], [0.433, 0.294, -1.917], [0.605, -0.916, -1.056], [-0.254, -0.893, 0.089], [0.023, 0.105, 0.986], [1.627, -0.197, 1.834], [-1.032, 0.194, 2.033], [-2.12, -0.571, 2.047], [2.413, 0.992, -1.766], [1.28, 1.999, -2.825], [-0.555, 0.46, -2.328], [0.314, -1.818, -1.59], [1.642, -1.016, -0.732], [0.195, 1.063, 0.495], [-0.853, 0.938, 2.798], [-2.286, -1.316, 1.285], [-2.857, -0.461, 2.829]]}

# CN(C)[C@H]1C[C@@H]1[C@@H]1CO1

{"atoms": ["C", "N", "C", "C", "C", "C", "C", "C", "O", "H", "H", "H", "H", "H", "H", "H", "H", "H", "H", "H", "H", "H"],
 "positions": [[1.291, 1.231, -2.062], [0.654, 0.061, -1.481], [1.54, -1.088, -1.542], [0.255, 0.323, -0.13], [-1.061, 1.006, 0.091], [-0.902, -0.455, 0.416], [-0.877, -0.901, 1.835], [-1.856, -0.429, 2.812], [-0.522, 0.091, 2.801], [0.616, 2.081, -1.998], [1.513, 1.041, -3.112], [2.229, 1.492, -1.552], [1.791, -1.299, -2.581], [1.039, -1.958, -1.121], [2.476, -0.924, -0.988], [1.047, 0.566, 0.581], [-1.631, 1.251, -0.791], [-1.127, 1.693, 0.921], [-1.353, -1.152, -0.279], [-0.409, -1.863, 2.017], [-2.616, 0.269, 2.487], [-2.097, -1.038, 3.675]]}